Relaxed molecules: computed positions (Å); atoms in the order of the SMILES, hydrogens last

CC(=O)Cc1cccnc1CC(=O)O:

Bonds of each atom but hydrogen, with their lengths:
C1: C2 1.504, H15 1.087, H16 1.090, H17 1.089
C2: C1 1.504, O3 1.209, C4 1.525
O3: C2 1.209
C4: C2 1.525, C5 1.498, H18 1.094, H19 1.092
C5: C4 1.498, C6 1.390, C10 1.402
C6: C5 1.390, C7 1.388, H20 1.082
C7: C6 1.388, C8 1.384, H21 1.080
C8: C7 1.384, N9 1.333, H22 1.081
N9: C8 1.333, C10 1.338
C10: C5 1.402, N9 1.338, C11 1.505
C11: C10 1.505, C12 1.526, H23 1.084, H24 1.094
C12: C11 1.526, O13 1.202, O14 1.331
O13: C12 1.202
O14: C12 1.331, H25 0.985

atom x y z
C1 -2.741 2.094 -1.142
C2 -1.799 0.941 -0.927
O3 -2.177 -0.206 -0.868
C4 -0.327 1.309 -0.777
C5 0.580 0.123 -0.652
C6 1.427 -0.221 -1.699
C7 2.249 -1.335 -1.598
C8 2.197 -2.077 -0.431
N9 1.386 -1.767 0.581
C10 0.589 -0.697 0.485
C11 -0.320 -0.453 1.660
C12 0.310 -0.563 3.045
O13 -0.010 0.177 3.936
O14 1.183 -1.552 3.225
H15 -3.759 1.726 -1.236
H16 -2.675 2.787 -0.303
H17 -2.461 2.645 -2.039
H18 -0.243 1.976 0.086
H19 -0.041 1.911 -1.642
H20 1.442 0.386 -2.595
H21 2.914 -1.619 -2.400
H22 2.820 -2.950 -0.293
H23 -0.792 0.522 1.615
H24 -1.123 -1.195 1.619
H25 1.367 -1.958 2.347

C=C(C)C[C@@H](N=O)C(C)(C)C:

Bonds of each atom but hydrogen, with their lengths:
C1: C2 1.333, H12 1.082, H13 1.081
C2: C1 1.333, C3 1.500, C4 1.506
C3: C2 1.500, H14 1.093, H15 1.088, H16 1.091
C4: C2 1.506, C5 1.533, H17 1.093, H18 1.090
C5: C4 1.533, N6 1.488, C8 1.542, H19 1.093
N6: C5 1.488, O7 1.208
O7: N6 1.208
C8: C5 1.542, C9 1.530, C10 1.528, C11 1.528
C9: C8 1.530, H20 1.090, H21 1.092, H22 1.090
C10: C8 1.528, H23 1.090, H24 1.089, H25 1.089
C11: C8 1.528, H26 1.088, H27 1.091, H28 1.092

atom x y z
C1 -1.294 1.374 2.851
C2 -1.496 0.718 1.708
C3 -2.797 0.796 0.966
C4 -0.415 -0.141 1.106
C5 0.053 0.340 -0.272
N6 0.728 1.643 -0.026
O7 0.088 2.597 -0.398
C8 1.040 -0.600 -0.993
C9 1.531 0.104 -2.259
C10 2.239 -0.957 -0.115
C11 0.304 -1.876 -1.400
H12 -0.346 1.320 3.370
H13 -2.071 1.982 3.293
H14 -3.178 -0.203 0.741
H15 -3.546 1.327 1.550
H16 -2.677 1.318 0.016
H17 -0.788 -1.162 0.995
H18 0.440 -0.175 1.781
H19 -0.802 0.531 -0.925
H20 2.112 0.995 -2.020
H21 0.692 0.405 -2.889
H22 2.166 -0.567 -2.838
H23 2.951 -1.547 -0.693
H24 2.747 -0.061 0.239
H25 1.941 -1.549 0.749
H26 -0.021 -2.454 -0.537
H27 0.969 -2.509 -1.989
H28 -0.571 -1.647 -2.011

O=[N+]([O-])c1ccc(C[C@@H](Cl)[C@@H]2CO2)cc1:

Bonds of each atom but hydrogen, with their lengths:
O1: N2 1.222
N2: O1 1.222, O3 1.223, C4 1.468
O3: N2 1.223
C4: N2 1.468, C5 1.385, C15 1.385
C5: C4 1.385, C6 1.388, H16 1.079
C6: C5 1.388, C7 1.395, H17 1.082
C7: C6 1.395, C8 1.502, C14 1.396
C8: C7 1.502, C9 1.528, H18 1.091, H19 1.090
C9: C8 1.528, Cl10 1.791, C11 1.501, H20 1.087
Cl10: C9 1.791
C11: C9 1.501, C12 1.458, O13 1.428, H21 1.084
C12: C11 1.458, O13 1.436, H22 1.083, H23 1.081
O13: C11 1.428, C12 1.436
C14: C7 1.396, C15 1.388, H24 1.081
C15: C4 1.385, C14 1.388, H25 1.079

atom x y z
O1 -2.560 -1.529 3.984
N2 -2.143 -0.448 3.597
O3 -2.476 0.634 4.060
C4 -1.171 -0.448 2.497
C5 -0.673 0.763 2.045
C6 0.252 0.751 1.010
C7 0.672 -0.450 0.437
C8 1.662 -0.440 -0.693
C9 1.035 -0.306 -2.080
Cl10 0.082 -1.762 -2.505
C11 0.131 0.886 -2.201
C12 0.203 1.766 -3.361
O13 0.814 2.137 -2.116
C14 0.148 -1.651 0.919
C15 -0.778 -1.660 1.953
H16 -1.006 1.683 2.500
H17 0.652 1.687 0.643
H18 2.334 0.412 -0.580
H19 2.268 -1.346 -0.677
H20 1.827 -0.238 -2.822
H21 -0.794 0.833 -1.638
H22 0.900 1.533 -4.156
H23 -0.660 2.357 -3.635
H24 0.467 -2.586 0.479
H25 -1.190 -2.579 2.339

N#Cc1ccc([C@@H](C=O)/C=C/c2ccco2)cc1:

Bonds of each atom but hydrogen, with their lengths:
N1: C2 1.158
C2: N1 1.158, C3 1.434
C3: C2 1.434, C4 1.397, C18 1.394
C4: C3 1.397, C5 1.386, H19 1.080
C5: C4 1.386, C6 1.398, H20 1.083
C6: C5 1.398, C7 1.509, C17 1.391
C7: C6 1.509, C8 1.522, C10 1.501, H21 1.099
C8: C7 1.522, O9 1.204, H22 1.105
O9: C8 1.204
C10: C7 1.501, C11 1.337, H23 1.082
C11: C10 1.337, C12 1.444, H24 1.083
C12: C11 1.444, C13 1.363, O16 1.362
C13: C12 1.363, C14 1.428, H25 1.076
C14: C13 1.428, C15 1.355, H26 1.075
C15: C14 1.355, O16 1.359, H27 1.074
O16: C12 1.362, C15 1.359
C17: C6 1.391, C18 1.389, H28 1.082
C18: C3 1.394, C17 1.389, H29 1.079

atom x y z
N1 4.240 1.075 4.209
C2 3.682 0.793 3.234
C3 2.989 0.450 2.026
C4 2.252 -0.735 1.957
C5 1.578 -1.056 0.789
C6 1.631 -0.207 -0.320
C7 0.871 -0.564 -1.574
C8 1.253 -1.972 -2.006
O9 0.469 -2.866 -2.194
C10 -0.617 -0.398 -1.471
C11 -1.248 0.203 -0.457
C12 -2.679 0.383 -0.379
C13 -3.471 0.931 0.586
C14 -4.815 0.829 0.114
C15 -4.738 0.229 -1.099
O16 -3.447 -0.051 -1.417
C17 2.372 0.968 -0.240
C18 3.050 1.303 0.925
H19 2.211 -1.391 2.814
H20 0.995 -1.967 0.739
H21 1.245 0.082 -2.380
H22 2.339 -2.130 -2.137
H23 -1.194 -0.799 -2.294
H24 -0.693 0.596 0.386
H25 -3.130 1.350 1.516
H26 -5.713 1.155 0.607
H27 -5.472 -0.058 -1.828
H28 2.416 1.632 -1.093
H29 3.620 2.217 0.987

C[C@@H](CO)OC(F)(F)F:

Bonds of each atom but hydrogen, with their lengths:
C1: C2 1.510, H10 1.088, H11 1.087, H12 1.088
C2: C1 1.510, C3 1.516, O5 1.458, H13 1.090
C3: C2 1.516, O4 1.412, H14 1.089, H15 1.093
O4: C3 1.412, H16 0.960
O5: C2 1.458, C6 1.332
C6: O5 1.332, F7 1.339, F8 1.321, F9 1.341
F7: C6 1.339
F8: C6 1.321
F9: C6 1.341

atom x y z
C1 -0.861 -1.123 -0.892
C2 0.127 -0.421 0.009
C3 1.471 -0.161 -0.642
O4 1.356 0.638 -1.800
O5 -0.404 0.894 0.346
C6 -0.815 1.047 1.604
F7 -1.769 0.172 1.947
F8 -1.303 2.267 1.743
F9 0.176 0.892 2.494
H10 -1.825 -1.218 -0.397
H11 -0.983 -0.563 -1.816
H12 -0.492 -2.118 -1.134
H13 0.286 -0.981 0.931
H14 1.903 -1.109 -0.958
H15 2.140 0.298 0.090
H16 0.995 1.485 -1.529

CS[C@@H]1C(=O)NC(=O)[C@@H]1C(C)=O:

Bonds of each atom but hydrogen, with their lengths:
C1: S2 1.804, H13 1.086, H14 1.086, H15 1.087
S2: C1 1.804, C3 1.807
C3: S2 1.807, C4 1.527, C9 1.545, H16 1.091
C4: C3 1.527, O5 1.201, N6 1.383
O5: C4 1.201
N6: C4 1.383, C7 1.380, H17 1.007
C7: N6 1.380, O8 1.201, C9 1.522
O8: C7 1.201
C9: C3 1.545, C7 1.522, C10 1.531, H18 1.087
C10: C9 1.531, C11 1.498, O12 1.209
C11: C10 1.498, H19 1.090, H20 1.091, H21 1.086
O12: C10 1.209

atom x y z
C1 1.347 -1.976 -0.935
S2 1.773 -0.230 -1.093
C3 1.084 0.508 0.406
C4 1.149 -0.390 1.639
O5 2.055 -1.100 1.983
N6 -0.033 -0.207 2.333
C7 -0.947 0.630 1.726
O8 -2.001 0.971 2.191
C9 -0.373 1.022 0.372
C10 -1.202 0.353 -0.728
C11 -1.506 1.183 -1.937
O12 -1.579 -0.787 -0.590
H13 0.275 -2.114 -0.830
H14 1.884 -2.419 -0.102
H15 1.678 -2.429 -1.866
H16 1.752 1.344 0.618
H17 -0.210 -0.652 3.219
H18 -0.418 2.103 0.263
H19 -0.579 1.591 -2.340
H20 -2.139 2.021 -1.641
H21 -2.013 0.581 -2.686